**Bond lengths and angles of NC(=O)NC(=S)N[SiH3], computed (gas phase, atoms numbered as in the SMILES, hydrogens last)**

| bond | length (Å) |
| --- | --- |
| N1-C2 | 1.364 |
| C2=O3 | 1.218 |
| C2-N4 | 1.385 |
| N4-C5 | 1.387 |
| C5=S6 | 1.659 |
| C5-N7 | 1.339 |
| N7-Si8 | 1.755 |
| N1-H9 | 1.004 |
| N1-H10 | 1.003 |
| N4-H11 | 1.006 |
| N7-H12 | 1.017 |
| Si8-H13 | 1.468 |
| Si8-H14 | 1.475 |
| Si8-H15 | 1.468 |

| angle | value (degrees) |
| --- | --- |
| N1-C2-O3 | 122.6 |
| N1-C2-N4 | 113.5 |
| O3-C2-N4 | 123.8 |
| C2-N4-C5 | 127.7 |
| N4-C5-S6 | 119.1 |
| N4-C5-N7 | 117.7 |
| S6-C5-N7 | 123.2 |
| C5-N7-Si8 | 121.0 |